(CdO)10 clusters by shape (±0.4 kcal/mol), calculated

shape: stack of 2 rings of 10 atoms, hollow cage, block of 2 × 2 × 5 atoms
neighbours per atom: 3.0, 3.0, 3.6
length × width × height (Å): 6.8 × 6.5 × 2.4, 5.6 × 5.6 × 5.6, 8.4 × 2.4 × 2.4
energy above the lowest of the shapes tried (kcal/mol): 0.0, 0.4, 4.4

Lowest (Å):
atom,x,y,z
Cd,3.027,0.012,-0.149
O,2.749,2.018,-0.075
Cd,0.923,2.898,-0.127
O,-1.071,3.256,-0.057
Cd,-2.460,1.781,-0.126
O,-3.408,-0.009,-0.075
Cd,-2.448,-1.793,-0.148
O,-1.047,-3.257,-0.092
Cd,0.946,-2.889,-0.155
O,2.765,-1.998,-0.094
O,3.417,0.003,2.207
Cd,2.454,1.785,2.282
O,1.048,3.245,2.232
Cd,-0.944,2.876,2.297
O,-2.764,1.986,2.232
Cd,-3.033,-0.023,2.282
O,-2.758,-2.030,2.208
Cd,-0.929,-2.903,2.266
O,1.067,-3.253,2.200
Cd,2.462,-1.784,2.266

(LiF)3 clusters by shape (±1.7 kJ/mol)

shape      neighbours per atom  length × width × height (Å)  energy above the lowest (kJ/mol)
flat ring  2.0                  3.4 × 3.1 × 0.0              0
chain      1.7                  8.4 × 0.0 × 0.0              192

Lowest (Å):
atom,x,y,z
Li,0.083,-1.125,1.780
F,-0.412,-1.438,0.184
F,0.288,1.498,-0.354
Li,-0.258,-0.052,-0.785
F,0.671,0.320,2.452
Li,0.723,1.557,1.288